## Electron affinities of radicals (calculated, isolated molecules, 298.15 K, machine-learned potential, ±0.02 eV)

| radical | anion | electron affinity (eV) |
| --- | --- | --- |
| C=CC(=O)O[CH]C(N)=O | C=CC(=O)O[CH-]C(N)=O | 1.743 |
| C=CC(=O)O[CH]C(C)=O | C=CC(=O)O[CH-]C(C)=O | 2.018 |
| [CH2]C(=O)CCOC(=O)C=C | C=CC(=O)OCCC([CH2-])=O | 2.057 |
| [CH2]C(=O)COC(=O)C=C | C=CC(=O)OCC([CH2-])=O | 2.161 |
| C=CC(=O)OC[CH]C(C)=O | C=CC(=O)OC[CH-]C(C)=O | 2.239 |
| C=CC(=O)OCC([NH])=O | C=CC(=O)OCC([NH-])=O | 3.134 |